Conformers (computed, isolated molecules, atoms numbered as in the SMILES, hydrogens last, from a machine-learned potential, ±0.4 kJ/mol)

**O=[N+]([O-])C[C@H](CO)C1CC1**

{"conformer": "1", "shape": "O1-N2-C4-C5 -87°; N2-C4-C5-C6 -54°; C4-C5-C6-O7 -53°; C5-C6-O7-H16 84°; C4-C5-C8-C9 -149°; hydrogen bond O7-H···O3 2.25 Å", "delta_e_kj_per_mol": 0.00}
{"conformer": "2", "shape": "O1-N2-C4-C5 -85°; N2-C4-C5-C6 56°; C4-C5-C6-O7 50°; C5-C6-O7-H16 -83°; C4-C5-C8-C9 -80°; hydrogen bond O7-H···O1 2.23 Å", "delta_e_kj_per_mol": 0.33}
{"conformer": "3", "shape": "O1-N2-C4-C5 -114°; N2-C4-C5-C6 -178°; C4-C5-C6-O7 58°; C5-C6-O7-H16 176°; C4-C5-C8-C9 -87°", "delta_e_kj_per_mol": 3.69}
{"conformer": "4", "shape": "O1-N2-C4-C5 -116°; N2-C4-C5-C6 -174°; C4-C5-C6-O7 58°; C5-C6-O7-H16 72°; C4-C5-C8-C9 -86°", "delta_e_kj_per_mol": 4.15}
{"conformer": "5", "shape": "O1-N2-C4-C5 -66°; N2-C4-C5-C6 -64°; C4-C5-C6-O7 -63°; C5-C6-O7-H16 166°; C4-C5-C8-C9 -152°", "delta_e_kj_per_mol": 4.70}

**C=CCC[P@H]Cc1ccccc1**

{"conformer": "1", "shape": "C1-C2-C3-C4 -118°; C2-C3-C4-P5 180°; C3-C4-P5-C6 -76°; C4-P5-C6-C7 -50°; P5-C6-C7-C8 -81°", "delta_e_kj_per_mol": 0.00}
{"conformer": "2", "shape": "C1-C2-C3-C4 -119°; C2-C3-C4-P5 180°; C3-C4-P5-C6 168°; C4-P5-C6-C7 -50°; P5-C6-C7-C8 -79°", "delta_e_kj_per_mol": 1.87}
{"conformer": "3", "shape": "C1-C2-C3-C4 2°; C2-C3-C4-P5 -178°; C3-C4-P5-C6 60°; C4-P5-C6-C7 69°; P5-C6-C7-C8 -101°", "delta_e_kj_per_mol": 3.40}
{"conformer": "4", "shape": "C1-C2-C3-C4 118°; C2-C3-C4-P5 177°; C3-C4-P5-C6 -95°; C4-P5-C6-C7 65°; P5-C6-C7-C8 -108°", "delta_e_kj_per_mol": 3.62}
{"conformer": "5", "shape": "C1-C2-C3-C4 -1°; C2-C3-C4-P5 177°; C3-C4-P5-C6 171°; C4-P5-C6-C7 71°; P5-C6-C7-C8 -103°", "delta_e_kj_per_mol": 4.18}

**CS(=O)(=O)c1cccc(C(=O)OCN)c1**

{"conformer": "1", "shape": "C1-S2-C5-C6 93°; C8-C9-C10-O11 -1°; C9-C10-O12-C13 -180°; C10-O12-C13-N14 179°; O12-C13-N14-H24 -62°", "delta_e_kj_per_mol": 0.00}
{"conformer": "2", "shape": "C1-S2-C5-C6 -87°; C8-C9-C10-O11 1°; C9-C10-O12-C13 179°; C10-O12-C13-N14 -179°; O12-C13-N14-H24 -62°", "delta_e_kj_per_mol": 0.01}
{"conformer": "3", "shape": "C1-S2-C5-C6 -95°; C8-C9-C10-O11 176°; C9-C10-O12-C13 180°; C10-O12-C13-N14 178°; O12-C13-N14-H24 61°", "delta_e_kj_per_mol": 2.28}

**COC(=O)/C=N\CC1CC1**

{"conformer": "1", "shape": "C1-O2-C3-O4 -1°; O2-C3-C5-N6 -162°; C5-N6-C7-C8 -110°; N6-C7-C8-C9 87°", "delta_e_kj_per_mol": 0.00}
{"conformer": "2", "shape": "C1-O2-C3-O4 0°; O2-C3-C5-N6 -163°; C5-N6-C7-C8 -91°; N6-C7-C8-C9 -76°", "delta_e_kj_per_mol": 1.53}
{"conformer": "3", "shape": "C1-O2-C3-O4 0°; O2-C3-C5-N6 -96°; C5-N6-C7-C8 120°; N6-C7-C8-C9 -154°", "delta_e_kj_per_mol": 7.74}

**COc1c(Cc2nc(Cl)co2)nnnc1C(F)(F)F**

{"conformer": "1", "shape": "C1-O2-C3-C4 132°; C3-C4-C5-C6 -69°; C4-C5-C6-N7 5°; N14-C15-C16-F17 -102°", "delta_e_kj_per_mol": 0.00}
{"conformer": "2", "shape": "C1-O2-C3-C4 -83°; C3-C4-C5-C6 110°; C4-C5-C6-N7 -75°; N14-C15-C16-F17 122°", "delta_e_kj_per_mol": 4.03}
{"conformer": "3", "shape": "C1-O2-C3-C4 83°; C3-C4-C5-C6 -105°; C4-C5-C6-N7 36°; N14-C15-C16-F17 -4°", "delta_e_kj_per_mol": 4.51}
{"conformer": "4", "shape": "C1-O2-C3-C4 -130°; C3-C4-C5-C6 77°; C4-C5-C6-N7 -88°; N14-C15-C16-F17 -139°", "delta_e_kj_per_mol": 5.46}

**NC(=O)C(=O)CCC(=O)C1CC1**

{"conformer": "1", "shape": "H13-N1-C2-O3 2°; N1-C2-C4-O5 -2°; C2-C4-C6-C7 -169°; C4-C6-C7-C8 68°; C6-C7-C8-O9 5°", "delta_e_kj_per_mol": 0.00}
{"conformer": "2", "shape": "H13-N1-C2-O3 0°; N1-C2-C4-O5 0°; C2-C4-C6-C7 -180°; C4-C6-C7-C8 -179°; C6-C7-C8-O9 0°", "delta_e_kj_per_mol": 5.26}
{"conformer": "3", "shape": "H13-N1-C2-O3 180°; N1-C2-C4-O5 1°; C2-C4-C6-C7 -72°; C4-C6-C7-C8 -179°; C6-C7-C8-O9 0°", "delta_e_kj_per_mol": 6.70}
{"conformer": "4", "shape": "H13-N1-C2-O3 6°; N1-C2-C4-O5 -5°; C2-C4-C6-C7 -98°; C4-C6-C7-C8 61°; C6-C7-C8-O9 -73°", "delta_e_kj_per_mol": 10.99}
{"conformer": "5", "shape": "H13-N1-C2-O3 3°; N1-C2-C4-O5 -8°; C2-C4-C6-C7 -69°; C4-C6-C7-C8 -57°; C6-C7-C8-O9 84°", "delta_e_kj_per_mol": 12.45}